Calculated electron affinities of radicals (isolated molecules, 298.15 K, ±2 kJ/mol):

| radical | anion | electron affinity (kJ/mol) |
| --- | --- | --- |
| C#CCCCC(Br)CC([CH2])=O | C#CCCCC(Br)CC([CH2-])=O | 232 |
| [C]#CCCCCBr | [C-]#CCCCCBr | 301 |
| [C]#CCCCC(Br)CC(C)=O | [C-]#CCCCC(Br)CC(C)=O | 307 |
| [C]#CCCCC(Br)C(C)C | [C-]#CCCCC(Br)C(C)C | 311 |